## Deprotonation enthalpies (computed, isolated molecules, 298.15 K, ±1.8 kJ/mol)

### C#CC=NCCC#N

ion formed: atom, deprotonation enthalpy (kJ/mol)
[C-]#CC=NCCC#N: C, 1483.9
C#CC=NC[CH-]C#N: C, 1527.4

### C#CC=NCCO

[C-]#CC=NCCO: C, 1501.6
C#CC=NCC[O-]: O, 1541.8

### C#CC=NCF

[C-]#CC=NCF: C, 1501.8

### C#CCC=NC

[C-]#CCC=NC: C, 1576.4

### C#CCC=NCC=O

C#CCC=N[CH-]C=O: C, 1448.9
[C-]#CCC=NCC=O: C, 1555.5

### C#CCC=NCN

[C-]#CCC=NCN: C, 1564.7
C#CCC=NC[NH-]: N, 1629.3

### C#CCC=NCN(C)C

[C-]#CCC=NCN(C)C: C, 1567.1

### C#CCN=C

[C-]#CCN=C: C, 1579.8

### C#CCN=CCC#N

C#CCN=C[CH-]C#N: C, 1422.5
[C-]#CCN=CCC#N: C, 1534.0

### C#CCN=CCCl

[C-]#CCN=CCCl: C, 1551.3

### C#CCN=CCN

[C-]#CCN=CCN: C, 1564.9
C#CCN=CC[NH-]: N, 1616.5

### C#CCN=CCOC

[C-]#CCN=CCOC: C, 1549.9